Conformers (calculated, gas phase, atoms numbered as in the SMILES, hydrogens last, ±0.004 eV):

CN(C)[C@H](O)Cc1cccs1:

| conformer | shape | ΔE (eV) |
| --- | --- | --- |
| 1 | C1-N2-C4-O5 73°; N2-C4-O5-H19 41°; N2-C4-C6-C7 -63°; C4-C6-C7-C8 113° | 0.000 |
| 2 | C1-N2-C4-O5 -66°; N2-C4-O5-H19 81°; N2-C4-C6-C7 -161°; C4-C6-C7-C8 123° | 0.018 |
| 3 | C1-N2-C4-O5 69°; N2-C4-O5-H19 51°; N2-C4-C6-C7 -164°; C4-C6-C7-C8 -78° | 0.021 |
| 4 | C1-N2-C4-O5 176°; N2-C4-O5-H19 -66°; N2-C4-C6-C7 66°; C4-C6-C7-C8 -45° | 0.038 |
| 5 | C1-N2-C4-O5 -75°; N2-C4-O5-H19 -71°; N2-C4-C6-C7 68°; C4-C6-C7-C8 -108° | 0.075 |

O=P(O)(O)O[C@H](CO)c1ccc(F)cc1:

| conformer | shape | ΔE (eV) |
| --- | --- | --- |
| 1 | O1-P2-O3-H16 -24°; O1-P2-O4-H17 62°; O1-P2-O5-C6 -24°; P2-O5-C6-C7 -76°; O5-C6-C7-O8 55°; hydrogen bond O4-H···O8 2.03 Å; hydrogen bond O8-H···O1 2.30 Å | 0.000 |
| 2 | O1-P2-O3-H16 11°; O1-P2-O4-H17 174°; O1-P2-O5-C6 69°; P2-O5-C6-C7 -70°; O5-C6-C7-O8 74°; hydrogen bond O8-H···O1 1.89 Å | 0.093 |
| 3 | O1-P2-O3-H16 83°; O1-P2-O4-H17 -19°; O1-P2-O5-C6 -36°; P2-O5-C6-C7 -100°; O5-C6-C7-O8 63°; hydrogen bond O3-H···O8 1.87 Å | 0.095 |
| 4 | O1-P2-O3-H16 94°; O1-P2-O4-H17 -18°; O1-P2-O5-C6 -38°; P2-O5-C6-C7 -48°; O5-C6-C7-O8 -51°; hydrogen bond O3-H···O8 1.85 Å | 0.100 |
| 5 | O1-P2-O3-H16 160°; O1-P2-O4-H17 78°; O1-P2-O5-C6 -33°; P2-O5-C6-C7 -99°; O5-C6-C7-O8 62°; hydrogen bond O4-H···O8 1.88 Å | 0.152 |